Calculated conformers (gas phase, atoms numbered as in the SMILES, hydrogens last, ±0.4 kJ/mol)

O=Cc1cnc(Cl)cn1:

conformer  shape              energy above the lowest (kJ/mol)
1          O1-C2-C3-C4 0°     0.00
2          O1-C2-C3-C4 -180°  15.14

O=Cc1cnc(F)cn1:

conformer  shape              energy above the lowest (kJ/mol)
1          O1-C2-C3-C4 1°     0.00
2          O1-C2-C3-C4 -179°  14.95

O=[N+]([O-])c1cnc(O)cn1:

conformer  shape                               energy above the lowest (kJ/mol)
1          O1-N2-C4-C5 180°; N6-C7-O8-H12 0°   0.00
2          O1-N2-C4-C5 1°; N6-C7-O8-H12 -179°  18.99

OCc1cnc(-c2ccccc2)cn1:

conformer  shape                                                                                 energy above the lowest (kJ/mol)
1          H15-O1-C2-C3 1°; O1-C2-C3-C4 178°; N5-C6-C7-C8 154°; hydrogen bond O1-H···N14 2.01 Å  0.00
2          H15-O1-C2-C3 -179°; O1-C2-C3-C4 2°; N5-C6-C7-C8 157°                                  6.64

OCc1cnc(Br)cn1:

conformer  shape                                                                energy above the lowest (kJ/mol)
1          H10-O1-C2-C3 -1°; O1-C2-C3-C4 -179°; hydrogen bond O1-H···N9 2.02 Å  0.00
2          H10-O1-C2-C3 178°; O1-C2-C3-C4 1°                                    3.44

OCc1cnc(Cc2ccccc2)cn1:

conformer  shape                                                                                                     energy above the lowest (kJ/mol)
1          H16-O1-C2-C3 6°; O1-C2-C3-C4 175°; N5-C6-C7-C8 83°; C6-C7-C8-C9 -72°; hydrogen bond O1-H···N15 2.01 Å     0.00
2          H16-O1-C2-C3 -2°; O1-C2-C3-C4 -178°; N5-C6-C7-C8 81°; C6-C7-C8-C9 103°; hydrogen bond O1-H···N15 2.00 Å   0.04
3          H16-O1-C2-C3 -3°; O1-C2-C3-C4 -177°; N5-C6-C7-C8 87°; C6-C7-C8-C9 113°; hydrogen bond O1-H···N15 2.00 Å   0.06
4          H16-O1-C2-C3 11°; O1-C2-C3-C4 170°; N5-C6-C7-C8 -92°; C6-C7-C8-C9 -108°; hydrogen bond O1-H···N15 2.02 Å  0.27